Electron affinities of radicals, calculated (gas phase, 298.15 K, from a machine-learned potential, ±0.5 kcal/mol)

radical: anion, electron affinity (kcal/mol)
- CN1CCC([O])CC1: CN1CCC([O-])CC1, 46.6
- C[C](C(=O)O)C(C)C: C[C-](C(=O)O)C(C)C, 34.8
- CC(C)C(C)C([O])=O: CC(C)C(C)C(=O)[O-], 78.2
- C=CC1(C=O)SCCC1(COC(F)(F)F)C([NH])=O: C=CC1(C=O)SCCC1(COC(F)(F)F)C([NH-])=O, 82.9